Reaction enthalpies from bond strengths, computed (gas phase, 298.15 K, bond dissociation enthalpies in kcal/mol, ±0.6 kcal/mol):

CSCNS(=O)(=O)CNC(C)=O + C → CC + CC(=O)NCS(=O)(=O)NCS; broken C-S in CSCNS(=O)(=O)CNC(C)=O 74.8, C-H in C 104.7; formed C-C in CC 90.0, S-H in CC(=O)NCS(=O)(=O)NCS 87.8; ΔH 179.5 - 177.8 = 1.7 kcal/mol